Proton affinities (calculated, gas phase, 298.15 K, from a machine-learned potential, ±0.5 kcal/mol)

C1CNc2[nH]nnc2C1:

| ion formed | atom | proton affinity (kcal/mol) |
| --- | --- | --- |
| C1CNc2[nH]n[nH+]c2C1 | N | 227.2 |
| C1CNc2[nH][nH+]nc2C1 | N | 220.9 |
| C1C[NH2+]c2[nH]nnc2C1 | N | 203.9 |

NCc1ccc2cc(CN)oc2c1:

| ion formed | atom | proton affinity (kcal/mol) |
| --- | --- | --- |
| NCc1cc2ccc(C[NH3+])cc2o1 | N | 223.7 |
| NCc1ccc2cc(C[NH3+])oc2c1 | N | 220.5 |

COC(=O)CC(=O)c1cccc([N+](=O)[O-])c1:

| ion formed | atom | proton affinity (kcal/mol) |
| --- | --- | --- |
| COC(=O)CC(=[OH+])c1cccc([N+](=O)[O-])c1 | O | 208.5 |
| COC(=[OH+])CC(=O)c1cccc([N+](=O)[O-])c1 | O | 208.3 |

O=CCOC=CCF:

| ion formed | atom | proton affinity (kcal/mol) |
| --- | --- | --- |
| [OH+]=CCOC=CCF | O | 195.5 |
| O=CC[OH+]C=CCF | O | 189.4 |